**Geometry and vibrations, calculated (gas phase, Å, at the energy minimum)**

O=C(O)[C@@H]1C[C@H](CO)[C@@H](Sc2ncon2)CO1, C9H12N2O5S:

Frequencies (harmonic, cm-1): 26, 35, 50, 73, 105, 118, 152, 168, 201, 228, 248, 258, 262, 329, 350, 372, 414, 441, 509, 530, 535, 572, 597, 609, 648, 677, 722, 766, 775, 858, 887, 911, 916, 918, 942, 976, 985, 986, 1028, 1072, 1084, 1106, 1128, 1142, 1156, 1178, 1197, 1213, 1240, 1257, 1265, 1268, 1301, 1322, 1332, 1347, 1366, 1384, 1389, 1411, 1414, 1430, 1446, 1459, 1489, 1503, 1509, 1576, 1814, 2971, 3005, 3008, 3025, 3054, 3084, 3090, 3110, 3123, 3278, 3738, 3763
Zero-point energy: 587.5 kJ/mol
Entropy at 298.15 K (vibrations below 60 cm^-1 counted as 60): 527.0 J/(mol K)
Rotational constants (GHz): 1.048, 0.210, 0.196

29
C9H12N2O5S
C -1.372 1.128 -0.598
H -0.705 1.565 -2.604
O -1.451 -0.530 1.816
S 1.519 -1.837 -0.529
N 1.124 -1.864 2.158
H 2.414 0.838 -1.068
C -0.816 -0.293 -0.532
C 1.637 -2.428 1.094
C 2.191 -3.707 2.620
H -0.982 -0.784 -1.499
O -2.135 3.660 -2.241
H -1.191 -2.136 0.528
H -1.307 1.588 0.389
H -0.624 -0.840 2.204
C -1.553 -1.104 0.530
O 0.786 2.005 -1.249
C -0.582 1.971 -1.593
H -2.613 -1.126 0.276
H -2.422 1.104 -0.895
N 2.320 -3.602 1.340
O -0.467 4.239 -0.858
H 1.269 0.303 -2.314
C 1.359 0.717 -1.299
O 1.502 -2.730 3.200
H 2.574 -4.483 3.260
H 0.912 0.122 0.712
C 0.695 -0.227 -0.298
H -0.939 5.079 -0.930
C -1.142 3.373 -1.624

O=C(O)[C@@H]1C[C@H](CO)[C@H](Sc2ncon2)CO1, C9H12N2O5S:

Frequencies (harmonic, cm-1): 10, 39, 41, 53, 84, 111, 126, 174, 178, 211, 246, 251, 290, 324, 338, 387, 401, 439, 472, 513, 525, 550, 612, 618, 656, 674, 719, 733, 765, 840, 886, 899, 913, 929, 958, 967, 983, 991, 1018, 1063, 1084, 1103, 1113, 1153, 1167, 1172, 1212, 1218, 1244, 1261, 1270, 1273, 1304, 1314, 1317, 1344, 1365, 1376, 1395, 1400, 1408, 1422, 1424, 1452, 1488, 1502, 1510, 1572, 1848, 2996, 3005, 3015, 3031, 3041, 3098, 3108, 3110, 3142, 3275, 3705, 3825
Zero-point energy: 586.4 kJ/mol
Entropy at 298.15 K (vibrations below 60 cm^-1 counted as 60): 535.1 J/(mol K)
Rotational constants (GHz): 0.696, 0.257, 0.211

29
C9H12N2O5S
H 2.411 -0.052 2.690
H -4.905 -1.487 1.667
H -1.289 -0.858 -0.870
H -0.623 -1.427 1.501
O -1.054 0.579 -3.079
H -1.777 0.899 -2.533
H 0.864 -0.936 -1.875
O 1.245 -0.683 1.325
N -3.447 1.354 1.677
H 2.601 -1.393 -0.057
C -4.204 -0.686 1.509
C 0.157 0.981 -2.468
O 4.522 0.367 0.623
H 0.911 1.011 -3.254
C -0.475 -0.339 -0.369
H 1.664 1.503 -0.216
N -3.080 -0.732 0.871
C -2.645 0.573 1.002
H 0.070 1.990 -2.058
O -4.510 0.499 2.018
C 3.494 0.088 1.172
H 2.686 0.667 -1.383
C 1.865 0.533 -0.680
O 3.315 0.231 2.489
C 0.617 0.012 -1.385
C 0.098 -1.245 0.710
C 2.295 -0.445 0.402
H 0.365 -2.204 0.249
S -1.169 1.201 0.323

C#C[C@@H]1CCCO[C@@H](C(C)=O)C1, C10H14O2:

Frequencies (harmonic, cm-1): 33, 64, 100, 122, 152, 166, 236, 251, 288, 306, 322, 397, 431, 447, 508, 537, 580, 628, 638, 655, 680, 739, 806, 843, 875, 883, 945, 971, 978, 1016, 1040, 1063, 1077, 1129, 1150, 1197, 1210, 1232, 1248, 1268, 1310, 1320, 1342, 1354, 1370, 1390, 1395, 1400, 1414, 1416, 1466, 1476, 1478, 1486, 1493, 1515, 1768, 2170, 3002, 3025, 3033, 3036, 3039, 3051, 3060, 3081, 3082, 3093, 3110, 3122, 3166, 3463
Zero-point energy: 581.0 kJ/mol
Entropy at 298.15 K (vibrations below 60 cm^-1 counted as 60): 451.9 J/(mol K)
Rotational constants (GHz): 1.470, 0.689, 0.617

26
C10H14O2
C -1.457 1.081 -1.159
C -1.404 0.693 0.308
C 0.455 -1.175 2.060
H 0.882 -1.089 -2.553
H 1.544 -1.810 -0.439
H 1.735 0.064 0.928
O 0.680 -2.366 2.053
C -0.052 -0.458 3.281
C 0.717 -0.322 0.816
H -1.462 -0.845 -2.110
H -1.779 -0.325 0.468
C -0.843 0.056 -2.102
H -1.078 -0.130 3.114
H -2.028 1.369 0.893
H -0.851 0.456 -3.117
C 0.589 -0.391 -1.765
H -0.013 -1.129 4.133
H -2.499 1.241 -1.445
H 3.023 2.436 -1.883
H -0.941 2.038 -1.258
H -0.195 -1.854 -0.404
H 0.534 0.442 3.465
C 0.659 -1.176 -0.446
O -0.087 0.840 0.818
C 1.544 0.719 -1.808
C 2.331 1.632 -1.848

C#C[C@@H]1CCCO[C@H](C(C)=O)C1, C10H14O2:

Frequencies (harmonic, cm-1): 17, 87, 98, 112, 162, 176, 212, 228, 269, 295, 322, 382, 450, 475, 488, 503, 551, 582, 620, 648, 650, 779, 830, 852, 896, 907, 934, 992, 996, 1045, 1047, 1066, 1100, 1121, 1143, 1171, 1210, 1247, 1262, 1267, 1285, 1323, 1326, 1346, 1367, 1380, 1395, 1398, 1404, 1419, 1464, 1474, 1480, 1492, 1500, 1516, 1772, 2171, 3001, 3009, 3013, 3037, 3047, 3049, 3053, 3076, 3099, 3102, 3112, 3124, 3169, 3462
Zero-point energy: 580.5 kJ/mol
Entropy at 298.15 K (vibrations below 60 cm^-1 counted as 60): 453.7 J/(mol K)
Rotational constants (GHz): 1.313, 0.671, 0.489

26
C10H14O2
H 0.914 -3.566 2.390
H -0.178 0.475 -2.167
H 2.152 -2.555 1.590
H 0.846 -3.206 0.636
C 1.096 -2.820 1.623
C -3.691 1.207 -1.453
C 0.315 -0.443 0.921
C 1.208 1.585 -0.919
O -0.407 -1.491 2.914
H 1.805 2.165 -1.625
H 1.115 2.204 -0.024
H 0.678 0.427 1.481
C -0.185 1.334 -1.493
H -1.144 1.948 0.311
H -0.494 2.199 -2.079
H 2.784 0.529 0.116
C 0.278 -1.598 1.921
O 1.191 -0.762 -0.141
H -4.666 1.235 -1.873
H 2.456 -0.071 -1.514
C -1.241 1.118 -0.396
C -2.588 1.181 -0.968
C 1.990 0.313 -0.608
H -1.352 -1.029 -0.259
H -1.789 -0.187 1.227
C -1.092 -0.190 0.390